# Enthalpies of homolysis, computed (isolated molecules, 298.15 K, some bonds left out, ±0.5 kcal/mol)

## NC1CCCC(CO)O1

bond	radicals formed	enthalpy of homolysis (kcal/mol)
C-N	amino radical, [NH2] + OCC1CCC[CH]O1	90.6
C-C	NC1CCC[CH]O1 + [CH2]O	86.6
C-O	[CH2]C1CCCC(N)O1 + hydroxyl radical, [OH]	96.6
N-H	[NH]C1CCCC(CO)O1 + hydrogen atom, [H]	102.9
C-H	N[C]1CCCC(CO)O1 + hydrogen atom, [H]	94.5
C-H	NC1[CH]CCC(CO)O1 + hydrogen atom, [H]	100.8
C-H	NC1C[CH]CC(CO)O1 + hydrogen atom, [H]	99.0
C-H	NC1CC[CH]C(CO)O1 + hydrogen atom, [H]	100.7
C-H	NC1CCC[C](CO)O1 + hydrogen atom, [H]	96.2
C-H	NC1CCCC([CH]O)O1 + hydrogen atom, [H]	95.4
O-H	NC1CCCC(C[O])O1 + hydrogen atom, [H]	106.6

## NC1CCCC(Cc2ccccc2)O1

bond	radicals formed	enthalpy of homolysis (kcal/mol)
C-N	amino radical, [NH2] + [CH]1CCCC(Cc2ccccc2)O1	90.2
C-C	NC1CCC[CH]O1 + benzyl radical, [CH2]c1ccccc1	76.5
C-C	[CH2]C1CCCC(N)O1 + phenyl radical, [c]1ccccc1	104.2
N-H	[NH]C1CCCC(Cc2ccccc2)O1 + hydrogen atom, [H]	102.5
C-H	N[C]1CCCC(Cc2ccccc2)O1 + hydrogen atom, [H]	94.2
C-H	NC1[CH]CCC(Cc2ccccc2)O1 + hydrogen atom, [H]	100.7
C-H	NC1C[CH]CC(Cc2ccccc2)O1 + hydrogen atom, [H]	98.9
C-H	NC1CC[CH]C(Cc2ccccc2)O1 + hydrogen atom, [H]	100.7
C-H	NC1CCC[C](Cc2ccccc2)O1 + hydrogen atom, [H]	95.0
C-H	NC1CCCC([CH]c2ccccc2)O1 + hydrogen atom, [H]	89.6
C-H	NC1CCCC(Cc2[c]cccc2)O1 + hydrogen atom, [H]	112.4
C-H	NC1CCCC(Cc2c[c]ccc2)O1 + hydrogen atom, [H]	112.5
C-H	NC1CCCC(Cc2cc[c]cc2)O1 + hydrogen atom, [H]	112.9

## NC1CCCC(Cl)O1

bond	radicals formed	enthalpy of homolysis (kcal/mol)
C-N	amino radical, [NH2] + ClC1CCC[CH]O1	91.9
C-Cl	NC1CCC[CH]O1 + chlorine atom, [Cl]	85.1
N-H	[NH]C1CCCC(Cl)O1 + hydrogen atom, [H]	103.2
C-H	N[C]1CCCC(Cl)O1 + hydrogen atom, [H]	95.5
C-H	NC1[CH]CCC(Cl)O1 + hydrogen atom, [H]	100.6
C-H	NC1C[CH]CC(Cl)O1 + hydrogen atom, [H]	99.6
C-H	NC1CCC[C](Cl)O1 + hydrogen atom, [H]	96.5

## NC1CCCC(O)O1

bond	radicals formed	enthalpy of homolysis (kcal/mol)
C-N	amino radical, [NH2] + OC1CCC[CH]O1	90.6
C-O	NC1CCC[CH]O1 + hydroxyl radical, [OH]	99.2
N-H	[NH]C1CCCC(O)O1 + hydrogen atom, [H]	102.5
C-H	N[C]1CCCC(O)O1 + hydrogen atom, [H]	94.9
C-H	NC1[CH]CCC(O)O1 + hydrogen atom, [H]	100.6
C-H	NC1C[CH]CC(O)O1 + hydrogen atom, [H]	99.6
C-H	NC1CC[CH]C(O)O1 + hydrogen atom, [H]	101.2
C-H	NC1CCC[C](O)O1 + hydrogen atom, [H]	94.0
O-H	NC1CCCC([O])O1 + hydrogen atom, [H]	106.0

## NC1CCCC([N+](=O)[O-])O1

bond	radicals formed	enthalpy of homolysis (kcal/mol)
C-N	amino radical, [NH2] + O=[N+]([O-])C1CCC[CH]O1	92.2
N-H	[NH]C1CCCC([N+](=O)[O-])O1 + hydrogen atom, [H]	103.6
C-H	N[C]1CCCC([N+](=O)[O-])O1 + hydrogen atom, [H]	95.6
C-H	NC1C[CH]CC([N+](=O)[O-])O1 + hydrogen atom, [H]	99.6
C-N	NC1CCC[CH]O1 + O=[N+][O-]	60.4

## NC1CCCCO1

bond	radicals formed	enthalpy of homolysis (kcal/mol)
C-N	amino radical, [NH2] + [CH]1CCCCO1	90.2
N-H	[NH]C1CCCCO1 + hydrogen atom, [H]	102.6
C-H	N[C]1CCCCO1 + hydrogen atom, [H]	94.1
C-H	NC1[CH]CCCO1 + hydrogen atom, [H]	100.7
C-H	NC1C[CH]CCO1 + hydrogen atom, [H]	98.9
C-H	NC1CC[CH]CO1 + hydrogen atom, [H]	100.4
C-H	NC1CCC[CH]O1 + hydrogen atom, [H]	96.0

## NCC1CCCC(C(=O)O)O1

bond	radicals formed	enthalpy of homolysis (kcal/mol)
C-N	amino radical, [NH2] + [CH2]C1CCCC(C(=O)O)O1	87.2
C-C	[CH2]N + O=C(O)C1CCC[CH]O1	82.5
C-C	NCC1CCC[CH]O1 + O=[C]O	88.4
C-O	NCC1CCCC([C]=O)O1 + hydroxyl radical, [OH]	109.1
N-H	[NH]CC1CCCC(C(=O)O)O1 + hydrogen atom, [H]	101.2
C-H	N[CH]C1CCCC(C(=O)O)O1 + hydrogen atom, [H]	92.4
C-H	NC[C]1CCCC(C(=O)O)O1 + hydrogen atom, [H]	96.7
C-H	NCC1[CH]CCC(C(=O)O)O1 + hydrogen atom, [H]	100.8
C-H	NCC1C[CH]CC(C(=O)O)O1 + hydrogen atom, [H]	99.4
C-H	NCC1CC[CH]C(C(=O)O)O1 + hydrogen atom, [H]	100.8
O-H	NCC1CCCC(C([O])=O)O1 + hydrogen atom, [H]	110.6